# Computed bond strengths (isolated molecules, 298.15 K, ±0.7 kcal/mol)

## C[Si](C)(C)c1cccc(NC(=O)O)c1

{"bond": "C-H", "radicals_formed": "C[Si](C)(C)c1cc[c]c(NC(=O)O)c1 + [H] (hydrogen atom)", "bond_dissociation_enthalpy_kcal_per_mol": 113.0}
{"bond": "C-H", "radicals_formed": "C[Si](C)(C)c1c[c]cc(NC(=O)O)c1 + [H] (hydrogen atom)", "bond_dissociation_enthalpy_kcal_per_mol": 112.2}
{"bond": "C-H", "radicals_formed": "C[Si](C)(C)c1[c]ccc(NC(=O)O)c1 + [H] (hydrogen atom)", "bond_dissociation_enthalpy_kcal_per_mol": 111.7}
{"bond": "C-N", "radicals_formed": "C[Si](C)(C)c1c[c]ccc1 + [NH]C(=O)O", "bond_dissociation_enthalpy_kcal_per_mol": 111.3}
{"bond": "C-H", "radicals_formed": "C[Si](C)(C)c1[c]c(NC(=O)O)ccc1 + [H] (hydrogen atom)", "bond_dissociation_enthalpy_kcal_per_mol": 111.1}
{"bond": "O-H", "radicals_formed": "C[Si](C)(C)c1cccc(NC([O])=O)c1 + [H] (hydrogen atom)", "bond_dissociation_enthalpy_kcal_per_mol": 110.4}
{"bond": "C-O", "radicals_formed": "C[Si](C)(C)c1cccc(N[C]=O)c1 + [OH] (hydroxyl radical)", "bond_dissociation_enthalpy_kcal_per_mol": 109.0}
{"bond": "C-Si", "radicals_formed": "C[Si](C)C + O=C(O)Nc1c[c]ccc1", "bond_dissociation_enthalpy_kcal_per_mol": 103.3}
{"bond": "C-H", "radicals_formed": "[CH2][Si](C)(C)c1cccc(NC(=O)O)c1 + [H] (hydrogen atom)", "bond_dissociation_enthalpy_kcal_per_mol": 101.4}
{"bond": "N-H", "radicals_formed": "C[Si](C)(C)c1cccc([N]C(=O)O)c1 + [H] (hydrogen atom)", "bond_dissociation_enthalpy_kcal_per_mol": 99.1}
{"bond": "C-Si", "radicals_formed": "[CH3] (methyl radical) + C[Si](C)c1cccc(NC(=O)O)c1", "bond_dissociation_enthalpy_kcal_per_mol": 91.4}
{"bond": "C-N", "radicals_formed": "C[Si](C)(C)c1cccc([NH])c1 + O=[C]O", "bond_dissociation_enthalpy_kcal_per_mol": 88.6}

## C[Si](C)(C)c1cccc2c(C#N)cccc12

{"bond": "C-C", "radicals_formed": "C[Si](C)(C)c1cccc2[c]cccc12 + [C]#N", "bond_dissociation_enthalpy_kcal_per_mol": 134.5}
{"bond": "C-H", "radicals_formed": "C[Si](C)(C)c1cccc2c(C#N)[c]ccc12 + [H] (hydrogen atom)", "bond_dissociation_enthalpy_kcal_per_mol": 114.5}
{"bond": "C-H", "radicals_formed": "C[Si](C)(C)c1cc[c]c2c(C#N)cccc12 + [H] (hydrogen atom)", "bond_dissociation_enthalpy_kcal_per_mol": 113.9}
{"bond": "C-H", "radicals_formed": "C[Si](C)(C)c1cccc2c(C#N)c[c]cc12 + [H] (hydrogen atom)", "bond_dissociation_enthalpy_kcal_per_mol": 113.4}
{"bond": "C-H", "radicals_formed": "C[Si](C)(C)c1c[c]cc2c(C#N)cccc12 + [H] (hydrogen atom)", "bond_dissociation_enthalpy_kcal_per_mol": 112.6}
{"bond": "C-H", "radicals_formed": "C[Si](C)(C)c1cccc2c(C#N)cc[c]c12 + [H] (hydrogen atom)", "bond_dissociation_enthalpy_kcal_per_mol": 111.1}
{"bond": "C-H", "radicals_formed": "C[Si](C)(C)c1[c]ccc2c(C#N)cccc12 + [H] (hydrogen atom)", "bond_dissociation_enthalpy_kcal_per_mol": 110.6}
{"bond": "C-Si", "radicals_formed": "C[Si](C)C + N#Cc1cccc2[c]cccc12", "bond_dissociation_enthalpy_kcal_per_mol": 103.0}
{"bond": "C-H", "radicals_formed": "[CH2][Si](C)(C)c1cccc2c(C#N)cccc12 + [H] (hydrogen atom)", "bond_dissociation_enthalpy_kcal_per_mol": 100.7}
{"bond": "C-Si", "radicals_formed": "[CH3] (methyl radical) + C[Si](C)c1cccc2c(C#N)cccc12", "bond_dissociation_enthalpy_kcal_per_mol": 91.2}

## C[Si](C)(C)c1cccc2c(S(N)(=O)=O)cccc12

{"bond": "C-H", "radicals_formed": "C[Si](C)(C)c1cccc2c(S(N)(=O)=O)[c]ccc12 + [H] (hydrogen atom)", "bond_dissociation_enthalpy_kcal_per_mol": 114.1}
{"bond": "C-H", "radicals_formed": "C[Si](C)(C)c1cccc2c(S(N)(=O)=O)c[c]cc12 + [H] (hydrogen atom)", "bond_dissociation_enthalpy_kcal_per_mol": 113.2}
{"bond": "C-H", "radicals_formed": "C[Si](C)(C)c1c[c]cc2c(S(N)(=O)=O)cccc12 + [H] (hydrogen atom)", "bond_dissociation_enthalpy_kcal_per_mol": 112.3}
{"bond": "C-H", "radicals_formed": "C[Si](C)(C)c1cc[c]c2c(S(N)(=O)=O)cccc12 + [H] (hydrogen atom)", "bond_dissociation_enthalpy_kcal_per_mol": 111.9}
{"bond": "C-H", "radicals_formed": "C[Si](C)(C)c1cccc2c(S(N)(=O)=O)cc[c]c12 + [H] (hydrogen atom)", "bond_dissociation_enthalpy_kcal_per_mol": 110.8}
{"bond": "C-H", "radicals_formed": "C[Si](C)(C)c1[c]ccc2c(S(N)(=O)=O)cccc12 + [H] (hydrogen atom)", "bond_dissociation_enthalpy_kcal_per_mol": 110.5}
{"bond": "N-H", "radicals_formed": "C[Si](C)(C)c1cccc2c(S([NH])(=O)=O)cccc12 + [H] (hydrogen atom)", "bond_dissociation_enthalpy_kcal_per_mol": 105.6}
{"bond": "C-Si", "radicals_formed": "C[Si](C)C + NS(=O)(=O)c1cccc2[c]cccc12", "bond_dissociation_enthalpy_kcal_per_mol": 102.5}
{"bond": "C-H", "radicals_formed": "[CH2][Si](C)(C)c1cccc2c(S(N)(=O)=O)cccc12 + [H] (hydrogen atom)", "bond_dissociation_enthalpy_kcal_per_mol": 100.7}
{"bond": "C-Si", "radicals_formed": "[CH3] (methyl radical) + C[Si](C)c1cccc2c(S(N)(=O)=O)cccc12", "bond_dissociation_enthalpy_kcal_per_mol": 91.1}
{"bond": "C-S", "radicals_formed": "C[Si](C)(C)c1cccc2[c]cccc12 + N[S](=O)=O", "bond_dissociation_enthalpy_kcal_per_mol": 83.2}
{"bond": "N-S", "radicals_formed": "C[Si](C)(C)c1cccc2c([S](=O)=O)cccc12 + [NH2] (amino radical)", "bond_dissociation_enthalpy_kcal_per_mol": 76.5}

## C[Si](C)(C)c1cccc2c(S)c(NC(F)F)cc(Cl)c12

{"bond": "C-F", "radicals_formed": "C[Si](C)(C)c1cccc2c(S)c(N[CH]F)cc(Cl)c12 + [F] (fluorine atom)", "bond_dissociation_enthalpy_kcal_per_mol": 118.7}
{"bond": "C-H", "radicals_formed": "C[Si](C)(C)c1cccc2c(S)c(NC(F)F)[c]c(Cl)c12 + [H] (hydrogen atom)", "bond_dissociation_enthalpy_kcal_per_mol": 113.1}
{"bond": "C-H", "radicals_formed": "C[Si](C)(C)c1c[c]cc2c(S)c(NC(F)F)cc(Cl)c12 + [H] (hydrogen atom)", "bond_dissociation_enthalpy_kcal_per_mol": 112.3}
{"bond": "C-H", "radicals_formed": "C[Si](C)(C)c1cc[c]c2c(S)c(NC(F)F)cc(Cl)c12 + [H] (hydrogen atom)", "bond_dissociation_enthalpy_kcal_per_mol": 111.9}
{"bond": "C-H", "radicals_formed": "C[Si](C)(C)c1[c]ccc2c(S)c(NC(F)F)cc(Cl)c12 + [H] (hydrogen atom)", "bond_dissociation_enthalpy_kcal_per_mol": 109.1}
{"bond": "C-N", "radicals_formed": "C[Si](C)(C)c1cccc2c(S)[c]cc(Cl)c12 + [NH]C(F)F", "bond_dissociation_enthalpy_kcal_per_mol": 106.0}
{"bond": "C-H", "radicals_formed": "[CH2][Si](C)(C)c1cccc2c(S)c(NC(F)F)cc(Cl)c12 + [H] (hydrogen atom)", "bond_dissociation_enthalpy_kcal_per_mol": 100.7}
{"bond": "C-H", "radicals_formed": "C[Si](C)(C)c1cccc2c(S)c(N[C](F)F)cc(Cl)c12 + [H] (hydrogen atom)", "bond_dissociation_enthalpy_kcal_per_mol": 100.2}
{"bond": "C-Si", "radicals_formed": "C[Si](C)C + FC(F)Nc1cc(Cl)c2[c]cccc2c1S", "bond_dissociation_enthalpy_kcal_per_mol": 96.0}
{"bond": "C-S", "radicals_formed": "C[Si](C)(C)c1cccc2[c]c(NC(F)F)cc(Cl)c12 + [SH] (sulfanyl radical)", "bond_dissociation_enthalpy_kcal_per_mol": 88.4}
{"bond": "C-Si", "radicals_formed": "[CH3] (methyl radical) + C[Si](C)c1cccc2c(S)c(NC(F)F)cc(Cl)c12", "bond_dissociation_enthalpy_kcal_per_mol": 88.1}
{"bond": "C-Cl", "radicals_formed": "C[Si](C)(C)c1cccc2c(S)c(NC(F)F)c[c]c12 + [Cl] (chlorine atom)", "bond_dissociation_enthalpy_kcal_per_mol": 87.4}
{"bond": "N-H", "radicals_formed": "C[Si](C)(C)c1cccc2c(S)c([N]C(F)F)cc(Cl)c12 + [H] (hydrogen atom)", "bond_dissociation_enthalpy_kcal_per_mol": 85.2}
{"bond": "C-N", "radicals_formed": "C[Si](C)(C)c1cccc2c(S)c([NH])cc(Cl)c12 + F[CH]F", "bond_dissociation_enthalpy_kcal_per_mol": 77.5}
{"bond": "S-H", "radicals_formed": "C[Si](C)(C)c1cccc2c([S])c(NC(F)F)cc(Cl)c12 + [H] (hydrogen atom)", "bond_dissociation_enthalpy_kcal_per_mol": 72.7}

## C[Si](C)(C)c1cccnc1CNc1ccc2n[nH]cc2c1

{"bond": "C-H", "radicals_formed": "C[Si](C)(C)c1cccnc1CNc1ccc2n[nH][c]c2c1 + [H] (hydrogen atom)", "bond_dissociation_enthalpy_kcal_per_mol": 119.8}
{"bond": "C-H", "radicals_formed": "C[Si](C)(C)c1cccnc1CNc1c[c]c2n[nH]cc2c1 + [H] (hydrogen atom)", "bond_dissociation_enthalpy_kcal_per_mol": 114.0}
{"bond": "C-H", "radicals_formed": "C[Si](C)(C)c1c[c]cnc1CNc1ccc2n[nH]cc2c1 + [H] (hydrogen atom)", "bond_dissociation_enthalpy_kcal_per_mol": 113.4}
{"bond": "C-H", "radicals_formed": "C[Si](C)(C)c1cccnc1CNc1[c]c2c[nH]nc2cc1 + [H] (hydrogen atom)", "bond_dissociation_enthalpy_kcal_per_mol": 113.3}
{"bond": "C-H", "radicals_formed": "C[Si](C)(C)c1cccnc1CNc1[c]cc2n[nH]cc2c1 + [H] (hydrogen atom)", "bond_dissociation_enthalpy_kcal_per_mol": 113.1}
{"bond": "C-H", "radicals_formed": "C[Si](C)(C)c1[c]ccnc1CNc1ccc2n[nH]cc2c1 + [H] (hydrogen atom)", "bond_dissociation_enthalpy_kcal_per_mol": 109.9}
{"bond": "C-H", "radicals_formed": "C[Si](C)(C)c1cc[c]nc1CNc1ccc2n[nH]cc2c1 + [H] (hydrogen atom)", "bond_dissociation_enthalpy_kcal_per_mol": 107.3}
{"bond": "C-Si", "radicals_formed": "C[Si](C)C + [c]1cccnc1CNc1ccc2n[nH]cc2c1", "bond_dissociation_enthalpy_kcal_per_mol": 103.6}
{"bond": "C-N", "radicals_formed": "C[Si](C)(C)c1cccnc1C[NH] + [c]1ccc2n[nH]cc2c1", "bond_dissociation_enthalpy_kcal_per_mol": 102.3}
{"bond": "C-H", "radicals_formed": "[CH2][Si](C)(C)c1cccnc1CNc1ccc2n[nH]cc2c1 + [H] (hydrogen atom)", "bond_dissociation_enthalpy_kcal_per_mol": 100.9}
{"bond": "C-Si", "radicals_formed": "[CH3] (methyl radical) + C[Si](C)c1cccnc1CNc1ccc2n[nH]cc2c1", "bond_dissociation_enthalpy_kcal_per_mol": 91.2}
{"bond": "C-C", "radicals_formed": "C[Si](C)(C)c1[c]nccc1 + [CH2]Nc1ccc2n[nH]cc2c1", "bond_dissociation_enthalpy_kcal_per_mol": 89.8}
{"bond": "N-H", "radicals_formed": "C[Si](C)(C)c1cccnc1CNc1ccc2c(c1)=C[N]N=2 + [H] (hydrogen atom)", "bond_dissociation_enthalpy_kcal_per_mol": 89.7}
{"bond": "N-H", "radicals_formed": "C[Si](C)(C)c1cccnc1C[N]c1ccc2n[nH]cc2c1 + [H] (hydrogen atom)", "bond_dissociation_enthalpy_kcal_per_mol": 86.1}
{"bond": "C-H", "radicals_formed": "C[Si](C)(C)c1cccnc1[CH]Nc1ccc2n[nH]cc2c1 + [H] (hydrogen atom)", "bond_dissociation_enthalpy_kcal_per_mol": 75.5}
{"bond": "C-N", "radicals_formed": "[CH2]c1ncccc1[Si](C)(C)C + [NH]c1ccc2n[nH]cc2c1", "bond_dissociation_enthalpy_kcal_per_mol": 61.3}

## C[Si](C)(C)c1ccn(C(=O)O)c1

{"bond": "C-H", "radicals_formed": "C[Si](C)(C)c1c[c]n(C(=O)O)c1 + [H] (hydrogen atom)", "bond_dissociation_enthalpy_kcal_per_mol": 120.5}
{"bond": "C-H", "radicals_formed": "C[Si](C)(C)c1[c]n(C(=O)O)cc1 + [H] (hydrogen atom)", "bond_dissociation_enthalpy_kcal_per_mol": 120.0}
{"bond": "C-H", "radicals_formed": "C[Si](C)(C)c1[c]cn(C(=O)O)c1 + [H] (hydrogen atom)", "bond_dissociation_enthalpy_kcal_per_mol": 118.3}
{"bond": "C-Si", "radicals_formed": "C[Si](C)C + O=C(O)n1c[c]cc1", "bond_dissociation_enthalpy_kcal_per_mol": 112.4}
{"bond": "O-H", "radicals_formed": "C[Si](C)(C)c1ccn(C([O])=O)c1 + [H] (hydrogen atom)", "bond_dissociation_enthalpy_kcal_per_mol": 110.8}
{"bond": "C-O", "radicals_formed": "C[Si](C)(C)c1ccn([C]=O)c1 + [OH] (hydroxyl radical)", "bond_dissociation_enthalpy_kcal_per_mol": 110.4}
{"bond": "C-H", "radicals_formed": "[CH2][Si](C)(C)c1ccn(C(=O)O)c1 + [H] (hydrogen atom)", "bond_dissociation_enthalpy_kcal_per_mol": 101.3}
{"bond": "C-Si", "radicals_formed": "[CH3] (methyl radical) + C[Si](C)c1ccn(C(=O)O)c1", "bond_dissociation_enthalpy_kcal_per_mol": 91.9}
{"bond": "C-N", "radicals_formed": "C[Si](C)(C)C1=C[N]C=C1 + O=[C]O", "bond_dissociation_enthalpy_kcal_per_mol": 88.9}

## C[Si](C)(C)c1ccnn1C=Nc1cccc(C(=O)O)c1F

{"bond": "C-F", "radicals_formed": "C[Si](C)(C)c1ccnn1C=Nc1[c]c(C(=O)O)ccc1 + [F] (fluorine atom)", "bond_dissociation_enthalpy_kcal_per_mol": 121.3}
{"bond": "C-H", "radicals_formed": "C[Si](C)(C)c1[c]cnn1C=Nc1cccc(C(=O)O)c1F + [H] (hydrogen atom)", "bond_dissociation_enthalpy_kcal_per_mol": 119.6}
{"bond": "C-H", "radicals_formed": "C[Si](C)(C)c1c[c]nn1C=Nc1cccc(C(=O)O)c1F + [H] (hydrogen atom)", "bond_dissociation_enthalpy_kcal_per_mol": 117.1}
{"bond": "C-Si", "radicals_formed": "C[Si](C)C + O=C(O)c1cccc(N=Cn2[c]ccn2)c1F", "bond_dissociation_enthalpy_kcal_per_mol": 116.1}
{"bond": "C-H", "radicals_formed": "C[Si](C)(C)c1ccnn1C=Nc1cc[c]c(C(=O)O)c1F + [H] (hydrogen atom)", "bond_dissociation_enthalpy_kcal_per_mol": 114.6}
{"bond": "C-H", "radicals_formed": "C[Si](C)(C)c1ccnn1C=Nc1c[c]cc(C(=O)O)c1F + [H] (hydrogen atom)", "bond_dissociation_enthalpy_kcal_per_mol": 113.9}
{"bond": "C-H", "radicals_formed": "C[Si](C)(C)c1ccnn1C=Nc1[c]ccc(C(=O)O)c1F + [H] (hydrogen atom)", "bond_dissociation_enthalpy_kcal_per_mol": 113.7}
{"bond": "O-H", "radicals_formed": "C[Si](C)(C)c1ccnn1C=Nc1cccc(C([O])=O)c1F + [H] (hydrogen atom)", "bond_dissociation_enthalpy_kcal_per_mol": 108.7}
{"bond": "C-O", "radicals_formed": "C[Si](C)(C)c1ccnn1C=Nc1cccc([C]=O)c1F + [OH] (hydroxyl radical)", "bond_dissociation_enthalpy_kcal_per_mol": 108.0}
{"bond": "C-C", "radicals_formed": "C[Si](C)(C)c1ccnn1C=Nc1ccc[c]c1F + O=[C]O", "bond_dissociation_enthalpy_kcal_per_mol": 104.7}
{"bond": "C-N", "radicals_formed": "C[Si](C)(C)C1=CC=N[N]1 + [CH]=Nc1cccc(C(=O)O)c1F", "bond_dissociation_enthalpy_kcal_per_mol": 104.7}
{"bond": "C-H", "radicals_formed": "C[Si](C)(C)c1ccnn1[C]=Nc1cccc(C(=O)O)c1F + [H] (hydrogen atom)", "bond_dissociation_enthalpy_kcal_per_mol": 103.6}
{"bond": "C-H", "radicals_formed": "[CH2][Si](C)(C)c1ccnn1C=Nc1cccc(C(=O)O)c1F + [H] (hydrogen atom)", "bond_dissociation_enthalpy_kcal_per_mol": 101.1}
{"bond": "C-N", "radicals_formed": "C[Si](C)(C)c1ccnn1C=[N] + O=C(O)c1ccc[c]c1F", "bond_dissociation_enthalpy_kcal_per_mol": 98.2}
{"bond": "C-Si", "radicals_formed": "[CH3] (methyl radical) + C[Si](C)c1ccnn1C=Nc1cccc(C(=O)O)c1F", "bond_dissociation_enthalpy_kcal_per_mol": 91.4}